Computed vibrations (gas phase, harmonic):

**CC(C)C/C=C\CC(C)(C)C, C11H22**

Vibrational wavenumbers, cm⁻¹: 22, 39, 54, 90, 130, 216, 229, 239, 249, 267, 282, 286, 326, 346, 362, 378, 397, 416, 421, 457, 532, 575, 714, 788, 848, 884, 914, 929, 938, 945, 952, 955, 961, 978, 994, 1011, 1043, 1058, 1078, 1139, 1152, 1201, 1209, 1238, 1257, 1282, 1290, 1304, 1324, 1344, 1371, 1377, 1400, 1401, 1405, 1420, 1426, 1442, 1478, 1486, 1491, 1493, 1494, 1496, 1503, 1510, 1512, 1514, 1516, 1524, 1708, 3012, 3018, 3020, 3020, 3022, 3024, 3027, 3027, 3068, 3080, 3094, 3095, 3096, 3098, 3100, 3101, 3106, 3108, 3109, 3116, 3127, 3153
Zero-point energy: 8.346 eV
Entropy at 298.15 K (vibrations below 60 cm^-1 counted as 60): 485.9 J/(mol K)
Rotational constants (GHz): 2.021, 0.469, 0.459

**CC(C)C/C=C/CC(F)(F)F, C8H13F3**

Vibrational wavenumbers, cm⁻¹: 25, 44, 52, 97, 117, 192, 228, 252, 274, 294, 318, 369, 384, 421, 451, 524, 542, 588, 652, 788, 848, 868, 895, 924, 933, 966, 979, 997, 1050, 1096, 1115, 1149, 1180, 1192, 1203, 1251, 1284, 1299, 1311, 1336, 1350, 1372, 1384, 1407, 1408, 1424, 1476, 1482, 1494, 1501, 1511, 1516, 1730, 3012, 3016, 3027, 3030, 3062, 3064, 3098, 3104, 3112, 3118, 3123, 3125, 3160
Zero-point energy: 5.430 eV
Entropy at 298.15 K (vibrations below 60 cm^-1 counted as 60): 461.3 J/(mol K)
Rotational constants (GHz): 2.534, 0.414, 0.390

**CC(C)C/C=C/CC(N)=O, C8H15NO**

Vibrational wavenumbers, cm⁻¹: 32, 37, 66, 76, 95, 221, 230, 252, 256, 288, 294, 338, 387, 421, 493, 497, 564, 588, 687, 774, 847, 885, 903, 929, 935, 966, 979, 1002, 1053, 1099, 1102, 1146, 1159, 1202, 1219, 1257, 1301, 1304, 1331, 1357, 1370, 1374, 1388, 1407, 1423, 1468, 1482, 1494, 1500, 1510, 1516, 1619, 1719, 1768, 3011, 3015, 3026, 3029, 3052, 3060, 3098, 3103, 3111, 3113, 3120, 3120, 3137, 3604, 3744
Zero-point energy: 6.011 eV
Entropy at 298.15 K (vibrations below 60 cm^-1 counted as 60): 459.6 J/(mol K)
Rotational constants (GHz): 4.022, 0.436, 0.406

**CC(C)C/C=C\CC(N)=O, C8H15NO**

Vibrational wavenumbers, cm⁻¹: 25, 34, 38, 81, 138, 228, 246, 252, 262, 291, 354, 378, 420, 452, 495, 500, 564, 598, 684, 745, 846, 886, 890, 932, 940, 960, 980, 1001, 1014, 1066, 1103, 1145, 1156, 1202, 1225, 1262, 1290, 1304, 1310, 1365, 1371, 1378, 1407, 1422, 1440, 1471, 1493, 1496, 1505, 1511, 1517, 1616, 1703, 1765, 3014, 3024, 3026, 3029, 3068, 3076, 3098, 3103, 3112, 3117, 3119, 3135, 3160, 3601, 3742
Zero-point energy: 6.024 eV
Entropy at 298.15 K (vibrations below 60 cm^-1 counted as 60): 452.7 J/(mol K)
Rotational constants (GHz): 2.507, 0.564, 0.556

**CC(C)C/C=C/CC1CC1, C10H18**

Vibrational wavenumbers, cm⁻¹: 28, 48, 68, 108, 109, 205, 230, 248, 271, 293, 326, 361, 418, 425, 463, 551, 769, 790, 815, 839, 855, 886, 912, 932, 936, 960, 978, 990, 1000, 1047, 1056, 1074, 1098, 1124, 1142, 1151, 1188, 1202, 1203, 1225, 1245, 1274, 1296, 1312, 1330, 1363, 1372, 1387, 1406, 1418, 1421, 1472, 1482, 1484, 1494, 1500, 1510, 1516, 1518, 1724, 3009, 3013, 3013, 3024, 3027, 3057, 3065, 3095, 3101, 3109, 3117, 3117, 3129, 3139, 3145, 3158, 3226, 3239
Zero-point energy: 6.982 eV
Entropy at 298.15 K (vibrations below 60 cm^-1 counted as 60): 452.3 J/(mol K)
Rotational constants (GHz): 3.345, 0.456, 0.427

**CC(C)C/C=C\CC1CC1, C10H18**

Vibrational wavenumbers, cm⁻¹: 29, 35, 59, 92, 143, 213, 232, 241, 264, 348, 355, 384, 399, 431, 541, 562, 719, 781, 814, 839, 845, 896, 914, 922, 932, 953, 978, 1000, 1006, 1010, 1048, 1066, 1074, 1126, 1143, 1150, 1184, 1201, 1203, 1226, 1252, 1271, 1295, 1302, 1320, 1371, 1377, 1405, 1415, 1420, 1443, 1472, 1481, 1492, 1495, 1502, 1510, 1516, 1518, 1712, 3013, 3020, 3022, 3023, 3027, 3072, 3091, 3094, 3101, 3109, 3116, 3125, 3140, 3145, 3150, 3159, 3226, 3239
Zero-point energy: 6.993 eV
Entropy at 298.15 K (vibrations below 60 cm^-1 counted as 60): 449.4 J/(mol K)
Rotational constants (GHz): 2.578, 0.563, 0.515